Vibrations, calculated (gas phase, harmonic):

O=C(Nc1nnon1)[C@@]1([C@H](F)Oc2cnnc(Cl)c2)CCOCO1, C11H10ClFN6O5

Harmonic vibrations (cm^-1): 12, 27, 34, 47, 51, 77, 86, 104, 121, 152, 170, 181, 188, 209, 231, 246, 304, 314, 345, 356, 366, 408, 415, 444, 458, 475, 514, 520, 591, 609, 618, 629, 648, 663, 707, 723, 745, 756, 769, 776, 807, 863, 893, 900, 916, 916, 930, 959, 982, 1022, 1026, 1037, 1053, 1082, 1091, 1096, 1117, 1131, 1136, 1153, 1168, 1204, 1206, 1216, 1256, 1276, 1289, 1312, 1318, 1349, 1382, 1385, 1392, 1400, 1422, 1437, 1449, 1454, 1473, 1512, 1526, 1567, 1581, 1623, 1639, 1799, 2963, 3018, 3063, 3088, 3140, 3150, 3162, 3217, 3229, 3598
Zero-point energy: 147.9 kcal/mol
Entropy at 298.15 K (vibrations below 60 cm^-1 counted as 60): 623.8 J/(mol K)
Rotational constants (GHz): 0.265, 0.140, 0.106

C=C[C@@H]1CCc2[nH]cnc2C[C@@H]1C=C, C12H16N2

Harmonic vibrations (cm^-1): 43, 69, 79, 87, 143, 223, 246, 247, 260, 288, 330, 341, 382, 402, 475, 505, 518, 607, 649, 672, 680, 684, 727, 764, 814, 828, 883, 885, 933, 938, 945, 959, 979, 1013, 1028, 1031, 1036, 1058, 1096, 1112, 1136, 1139, 1172, 1215, 1221, 1256, 1270, 1279, 1287, 1315, 1317, 1325, 1332, 1355, 1361, 1390, 1401, 1415, 1463, 1468, 1483, 1486, 1489, 1497, 1524, 1643, 1688, 1690, 3004, 3013, 3015, 3033, 3034, 3063, 3080, 3096, 3136, 3137, 3148, 3151, 3230, 3230, 3260, 3669
Zero-point energy: 162.8 kcal/mol
Entropy at 298.15 K (vibrations below 60 cm^-1 counted as 60): 468.5 J/(mol K)
Rotational constants (GHz): 1.233, 0.498, 0.412

CN(C[N+](=O)[O-])C(=O)Cc1ccc(F)cc1, C10H11FN2O3

Harmonic vibrations (cm^-1): 25, 40, 44, 57, 78, 108, 140, 151, 168, 267, 314, 341, 352, 397, 416, 422, 424, 468, 518, 535, 559, 602, 647, 683, 708, 720, 801, 810, 833, 850, 869, 894, 949, 970, 981, 985, 1036, 1080, 1114, 1145, 1152, 1181, 1213, 1227, 1268, 1275, 1301, 1325, 1342, 1354, 1362, 1407, 1424, 1452, 1454, 1475, 1488, 1501, 1529, 1554, 1627, 1643, 1660, 1743, 3047, 3061, 3116, 3118, 3119, 3167, 3174, 3192, 3194, 3216, 3218
Zero-point energy: 130.2 kcal/mol
Entropy at 298.15 K (vibrations below 60 cm^-1 counted as 60): 515.4 J/(mol K)
Rotational constants (GHz): 0.944, 0.315, 0.275

NC(=O)[C@@H]1CSC[C@@H]2C[C@@H](NC(=O)[C@@H]3CCCCO3)CCC[C@H]2O1, C17H28N2O4S

Harmonic vibrations (cm^-1): 19, 21, 38, 51, 55, 65, 68, 106, 112, 130, 151, 187, 190, 198, 199, 231, 262, 274, 296, 306, 310, 315, 339, 355, 374, 406, 427, 452, 456, 463, 477, 498, 515, 530, 550, 561, 571, 616, 642, 656, 673, 704, 750, 759, 780, 796, 810, 827, 835, 840, 860, 884, 896, 914, 918, 937, 941, 964, 988, 994, 1020, 1028, 1043, 1063, 1070, 1079, 1089, 1095, 1106, 1108, 1128, 1136, 1140, 1148, 1156, 1172, 1187, 1205, 1206, 1230, 1237, 1243, 1256, 1260, 1271, 1284, 1290, 1304, 1315, 1321, 1337, 1338, 1341, 1354, 1354, 1363, 1366, 1370, 1374, 1384, 1390, 1394, 1402, 1406, 1411, 1413, 1424, 1430, 1467, 1479, 1486, 1491, 1492, 1495, 1500, 1504, 1509, 1527, 1546, 1605, 1730, 1769, 3008, 3012, 3016, 3022, 3026, 3030, 3035, 3043, 3044, 3044, 3047, 3051, 3053, 3061, 3067, 3074, 3076, 3086, 3092, 3098, 3101, 3106, 3115, 3125, 3128, 3607, 3618, 3750
Zero-point energy: 284.1 kcal/mol
Entropy at 298.15 K (vibrations below 60 cm^-1 counted as 60): 669.4 J/(mol K)
Rotational constants (GHz): 0.642, 0.080, 0.076